Bond dissociation enthalpy by substituent, computed (gas phase, 298.15 K, ±2 kJ/mol):

substituent,molecule,product,bond dissociation enthalpy (kJ/mol)
bromo,C=CCC(C)CBr,[CH2]C=C + C[CH]CBr,297.2
isopropyl,C=CCC(C)CC(C)C,[CH2]C=C + C[CH]CC(C)C,304.8
cyclopropyl,C=CCC(C)CC1CC1,[CH2]C=C + C[CH]CC1CC1,307.3
fluoro,C=CCC(C)CF,[CH2]C=C + C[CH]CF,310.6
acetoxy,C=CCC(C)COC(C)=O,[CH2]C=C + C[CH]COC(C)=O,310.9
phenyl,C=CCC(C)Cc1ccccc1,[CH2]C=C + C[CH]Cc1ccccc1,311.0
methoxycarbonyl,C=CCC(C)CC(=O)OC,[CH2]C=C + C[CH]CC(=O)OC,311.0
cyano,C=CCC(C)CC#N,[CH2]C=C + C[CH]CC#N,317.7